**Isomers of C10H19OP, calculated (gas phase, 298.15 K, ±0.9 kJ/mol)**

| isomer | enthalpy above the lowest of these (kJ/mol) |
| --- | --- |
| C=C[C@@H](CO)C[C@@H](C=C)P(C)C | 0 |
| C=C[C@@H](CO)C[C@H](C=C)P(C)C | 3 |